## Enthalpies of isomers of C8H14N6O2 (calculated, gas phase, 298.15 K, ±1.1 kJ/mol)

isomer	ΔH relative to the lowest isomer listed (kJ/mol)
NCO/C(=C\c1cn(CC(N)=O)nn1)CN	0
NCO/C(=C/c1cn(CC(N)=O)nn1)CN	1